## Tautomers, computed (isolated molecules, 298.15 K, ±1.7 kJ/mol)

tautomer A	tautomer B	ΔH (A to B) (kJ/mol)	ΔG (A to B) (kJ/mol)	B at equilibrium (%)
O=CCOC(O)=NCF	O=CCOC(=O)NCF	-78	-75	>99
O=C(NCF)OC=CO	O=CCOC(=O)NCF	-29	-28	>99
OC=COC(O)=NCF	O=CCOC(=O)NCF	-103	-104	>99